Conformers, calculated (isolated molecules, atoms numbered as in the SMILES, hydrogens last, ±0.1 kcal/mol)

CC(=O)c1nccc(C2CC2)n1:

conformer: shape | energy above the lowest (kcal/mol)
1: C1-C2-C4-N5 -3°; C7-C8-C9-C10 146° | 0.00
2: C1-C2-C4-N5 -172°; C7-C8-C9-C10 146° | 0.78
3: C1-C2-C4-N5 180°; C7-C8-C9-C10 34° | 2.50

CC(=O)c1nccc(CO)n1:

1: C1-C2-C4-N5 0°; C7-C8-C9-O10 -180°; C8-C9-O10-H19 -1°; hydrogen bond O10-H···N11 2.00 Å | 0.00
2: C1-C2-C4-N5 -180°; C7-C8-C9-O10 180°; C8-C9-O10-H19 0°; hydrogen bond O10-H···N11 2.00 Å | 1.17
3: C1-C2-C4-N5 1°; C7-C8-C9-O10 0°; C8-C9-O10-H19 179° | 1.49
4: C1-C2-C4-N5 175°; C7-C8-C9-O10 0°; C8-C9-O10-H19 -180° | 2.02